Electron affinities of radicals, calculated (gas phase, 298.15 K, ±2 kJ/mol):

| radical | anion | electron affinity (kJ/mol) |
| --- | --- | --- |
| [NH]Cc1ccc(CN)o1 | [NH-]Cc1ccc(CN)o1 | 99.5 |
| [NH]Cc1ccc(Cl)o1 | [NH-]Cc1ccc(Cl)o1 | 108.0 |
| [NH]Cc1ccc(CO)o1 | [NH-]Cc1ccc(CO)o1 | 112.1 |
| [NH]Cc1ccc(S)o1 | [NH-]Cc1ccc(S)o1 | 113.9 |
| [NH]Cc1ccc(C(F)F)o1 | [NH-]Cc1ccc(C(F)F)o1 | 123.2 |
| [NH]c1ccc(Br)o1 | [NH-]c1ccc(Br)o1 | 147.1 |
| O=C(O)[CH]c1ccc(F)o1 | O=C(O)[CH-]c1ccc(F)o1 | 185.8 |
| [NH]c1ccc(-c2ccc([SiH3])o2)cc1 | [NH-]c1ccc(-c2ccc([SiH3])o2)cc1 | 194.3 |
| [NH]c1ccc(P(=O)(O)O)o1 | [NH-]c1ccc(P(=O)(O)O)o1 | 207.1 |
| NCc1ccc([S])o1 | NCc1ccc([S-])o1 | 212.5 |
| NCc1ccc(C[O])o1 | NCc1ccc(C[O-])o1 | 213.9 |
| NC(=O)c1ccc([O])o1 | NC(=O)c1ccc([O-])o1 | 232.4 |
| [NH]C(=O)c1ccc([N+](=O)[O-])o1 | [NH-]C(=O)c1ccc([N+](=O)[O-])o1 | 352.0 |
| [O]C(=O)Cc1ccc(F)o1 | O=C([O-])Cc1ccc(F)o1 | 360.7 |
| Nc1ccc(P([O])(=O)O)o1 | Nc1ccc(P(=O)([O-])O)o1 | 361.9 |